**Acidities, calculated (isolated molecules, 298.15 K, from a machine-learned potential, ±3 kJ/mol)**

**COC(=O)CC(N)CN**

| ion formed | atom | deprotonation enthalpy (kJ/mol) |
| --- | --- | --- |
| COC(=O)[CH-]C(N)CN | C | 1528.1 |
| COC(=O)CC([NH-])CN | N | 1609.3 |
| COC(=O)CC(N)C[NH-] | N | 1620.6 |

**O=C(Cc1cccs1)ON=Cc1ccco1**

| ion formed | atom | deprotonation enthalpy (kJ/mol) |
| --- | --- | --- |
| O=C([CH-]c1cccs1)ON=Cc1ccco1 | C | 1449.5 |

**CCOc1cncc(Oc2ccc3nc[nH]c3c2)c1S(N)(=O)=O**

| ion formed | atom | deprotonation enthalpy (kJ/mol) |
| --- | --- | --- |
| CCOc1cncc(Oc2ccc3nc[n-]c3c2)c1S(N)(=O)=O | N | 1375.0 |
| CCOc1cncc(Oc2ccc3nc[nH]c3c2)c1S([NH-])(=O)=O | N | 1398.4 |